Calculated acidities (gas phase, 298.15 K, ±0.4 kcal/mol):

CS(=O)(=O)CC(=N)N:

ion formed: atom; deprotonation enthalpy (kcal/mol)
- CS(=O)(=O)[CH-]C(=N)N: C; 346.5
- CS(=O)(=O)CC(=N)[NH-]: N; 352.3
- [CH2-]S(=O)(=O)CC(=N)N: C; 358.0

CSCC(=N)N:

- CSCC(=N)[NH-]: N; 363.2

C[Si](C)(C)CC(=N)N:

- C[Si](C)(C)CC(=N)[NH-]: N; 363.4

N#CCCC(=N)N:

- N#CCCC(=N)[NH-]: N; 354.4
- N#C[CH-]CC(=N)N: C; 363.4

N=C(N)CB(O)O:

- N=C(N)CB([O-])O: O; 348.8
- N=C([NH-])CB(O)O: N; 351.6

N=C(N)CC(=O)O:

- N=C(N)CC(=O)[O-]: O; 333.2
- N=C(N)[CH-]C(=O)O: C; 345.9

N=C(N)CC1CCC1:

- N=C([NH-])CC1CCC1: N; 364.8

N=C(N)CCCO:

- N=C([NH-])CCCO: N; 355.3
- N=C(N)CCC[O-]: O; 358.3